Calculated isomers (gas phase, 298.15 K)

C13H15F3N2O2S (±4 kJ/mol)

isomer: ΔH relative to the lowest isomer listed (kJ/mol)
CC(C)(C)CC(=O)Nc1cnc(C(=O)S)c(C(F)(F)F)c1: 0
O=C(c1ccncn1)[C@H]1CCCS[C@@H](OC(F)(F)F)CC1: 90

C8H15NO (±0.8 kJ/mol)

CC/C=C/N(C)CC(C)=O: 0
CC/C=C\N(C)CC(C)=O: 16